**Proton affinities, computed (isolated molecules, 298.15 K, ±0.5 kcal/mol)**

CCC(C)c1ccc(C#N)cc1

ion formed: atom, proton affinity (kcal/mol)
CCC(C)c1ccc(C#[NH+])cc1: N, 198.0

CCC(C)c1ccc(OC)cc1

CCC(C)c1ccc([OH+]C)cc1: O, 190.5